Computed reaction energies (isolated molecules, 298.15 K, ±0.8 kcal/mol)

reaction: type | ΔH (kcal/mol) | Gibbs energy of reaction (kcal/mol)
N#CCCc1cccc(Cc2ccccc2)c1 + chlorine, ClCl -> N#CCCc1ccc(Cl)c(Cc2ccccc2)c1 + hydrogen chloride, Cl: chlorination of the aromatic ring | -29.8 | -29.0
N#CCCc1cccc(Cc2ccccc2)c1 + chlorine, ClCl -> N#CCCc1cccc(C(Cl)c2ccccc2)c1 + hydrogen chloride, Cl: chlorination of a saturated carbon | -27.1 | -26.8
N#CCCc1cccc(Cc2ccccc2)c1 + water, O -> NC(=O)CCc1cccc(Cc2ccccc2)c1: addition of water to the C≡N bond | -19.5 | -7.5
N#CCCc1cccc(Cc2ccccc2)c1 + methane, C -> acetonitrile, CC#N + CCc1cccc(Cc2ccccc2)c1: exchange of groups with methane | 3.0 | 1.1
N#CCCc1cccc(N)c1 + nitric acid, O[N+](=O)[O-] -> N#CCCc1cc(N)ccc1[N+](=O)[O-] + water, O: nitration of the aromatic ring with nitric acid | -31.0 | -29.1
N#CCCc1cccc(N)c1 + methane, C -> hydrogen cyanide, C#N + CCCc1cccc(N)c1: exchange of groups with methane | 10.5 | 10.0
N#CCCc1cccc(N)c1 + nitric acid, O[N+](=O)[O-] -> N#CCCc1cc(N)cc([N+](=O)[O-])c1 + water, O: nitration of the aromatic ring with nitric acid | -31.0 | -29.4
N#CCCc1cccc(N)c1 + chlorine, ClCl -> N#CCCc1cccc(N)c1Cl + hydrogen chloride, Cl: chlorination of the aromatic ring | -30.5 | -29.6
N#CCCc1cccc(O)c1 + chlorine, ClCl -> N#CCC(Cl)c1cccc(O)c1 + hydrogen chloride, Cl: chlorination of a saturated carbon | -27.6 | -26.8
N#CCCc1cccc(O)c1 + nitric acid, O[N+](=O)[O-] -> N#CCCc1ccc([N+](=O)[O-])c(O)c1 + water, O: nitration of the aromatic ring with nitric acid | -33.2 | -31.1
N#CCCc1cccc(O)c1 + chlorine, ClCl -> N#CC(Cl)Cc1cccc(O)c1 + hydrogen chloride, Cl: chlorination of a saturated carbon | -24.2 | -23.7
N#CCCc1cccc(O)c1 + nitric acid, O[N+](=O)[O-] -> N#CCCc1cc(O)cc([N+](=O)[O-])c1 + water, O: nitration of the aromatic ring with nitric acid | -29.9 | -28.4
N#CCCc1cccc(S)c1 + nitric acid, O[N+](=O)[O-] -> N#CCCc1ccc([N+](=O)[O-])c(S)c1 + water, O: nitration of the aromatic ring with nitric acid | -26.9 | -24.9
N#CCCc1cccc(S)c1 + nitric acid, O[N+](=O)[O-] -> N#CCCc1cccc(S)c1[N+](=O)[O-] + water, O: nitration of the aromatic ring with nitric acid | -26.5 | -24.4
N#CCCc1cccc(S)c1 + chlorine, ClCl -> N#CCCc1ccc(Cl)c(S)c1 + hydrogen chloride, Cl: chlorination of the aromatic ring | -29.0 | -28.3
N#CCCc1cccc(S)c1 + methane, C -> acetonitrile, CC#N + CCc1cccc(S)c1: exchange of groups with methane | 1.9 | 0.2
N#Cc1cccc(CCBr)c1 -> C=Cc1cccc(C#N)c1 + hydrogen bromide, Br: loss of hydrogen bromide | 14.8 | 4.3
N#Cc1cccc(CCBr)c1 + chlorine, ClCl -> N#Cc1cccc(CCBr)c1Cl + hydrogen chloride, Cl: chlorination of the aromatic ring | -28.0 | -26.7
N#Cc1cccc(CCBr)c1 + nitric acid, O[N+](=O)[O-] -> N#Cc1cccc(CCBr)c1[N+](=O)[O-] + water, O: nitration of the aromatic ring with nitric acid | -22.8 | -20.6
N#Cc1cccc(CCBr)c1 + nitric acid, O[N+](=O)[O-] -> N#Cc1ccc([N+](=O)[O-])c(CCBr)c1 + water, O: nitration of the aromatic ring with nitric acid | -26.2 | -24.0
N#Cc1cccc(CCC=O)c1 + nitric acid, O[N+](=O)[O-] -> N#Cc1ccc([N+](=O)[O-])c(CCC=O)c1 + water, O: nitration of the aromatic ring with nitric acid | -26.5 | -24.8
N#Cc1cccc(CCC=O)c1 + water, O -> NC(=O)c1cccc(CCC=O)c1: addition of water to the C≡N bond | -18.1 | -6.8
N#Cc1cccc(CCC=O)c1 + hydrogen cyanide, C#N -> N#Cc1cccc(CCC(O)C#N)c1: addition of hydrogen cyanide to the carbonyl group | -13.3 | -2.2
N#Cc1cccc(CCC=O)c1 + methanol, CO -> COC(O)CCc1cccc(C#N)c1: addition of methanol to the carbonyl group | -12.6 | 0.4
N#Cc1cccc(CCCO)c1 + water, O -> NC(=O)c1cccc(CCCO)c1: addition of water to the C≡N bond | -17.5 | -6.0
N#Cc1cccc(CCCO)c1 + chlorine, ClCl -> N#Cc1cccc(C(Cl)CCO)c1 + hydrogen chloride, Cl: chlorination of a saturated carbon | -29.4 | -28.6
N#Cc1cccc(CCCO)c1 + nitric acid, O[N+](=O)[O-] -> N#Cc1ccc([N+](=O)[O-])c(CCCO)c1 + water, O: nitration of the aromatic ring with nitric acid | -26.0 | -24.5
N#Cc1cccc(CCCO)c1 -> C=CCc1cccc(C#N)c1 + water, O: loss of water | 9.6 | -1.8
N#Cc1cccc(CCCc2ccccc2)c1 + water, O -> NC(=O)c1cccc(CCCc2ccccc2)c1: addition of water to the C≡N bond | -18.2 | -6.4
N#Cc1cccc(CCCc2ccccc2)c1 + chlorine, ClCl -> N#Cc1cccc(CCCc2ccccc2)c1Cl + hydrogen chloride, Cl: chlorination of the aromatic ring | -27.4 | -26.7
N#Cc1cccc(CCCc2ccccc2)c1 + nitric acid, O[N+](=O)[O-] -> N#Cc1cc(CCCc2ccccc2)cc([N+](=O)[O-])c1 + water, O: nitration of the aromatic ring with nitric acid | -29.5 | -27.4
N#Cc1cccc(CCCc2ccccc2)c1 + nitric acid, O[N+](=O)[O-] -> N#Cc1cccc(CCCc2ccccc2[N+](=O)[O-])c1 + water, O: nitration of the aromatic ring with nitric acid | -27.8 | -25.7
N#Cc1cccc(CCF)c1 + methane, C -> hydrogen cyanide, C#N + Cc1cccc(CCF)c1: exchange of groups with methane | 8.7 | 7.3
N#Cc1cccc(CCF)c1 + nitric acid, O[N+](=O)[O-] -> N#Cc1ccc([N+](=O)[O-])c(CCF)c1 + water, O: nitration of the aromatic ring with nitric acid | -26.3 | -24.7
N#Cc1cccc(CCF)c1 + chlorine, ClCl -> N#Cc1cccc(CC(F)Cl)c1 + hydrogen chloride, Cl: chlorination of a saturated carbon | -30.9 | -30.3
N#Cc1cccc(CCF)c1 + methane, C -> CCc1cccc(C#N)c1 + fluoromethane, CF: exchange of groups with methane | 5.5 | 4.0
N#Cc1cccc(CCN)c1 + methane, C -> ethylamine, CCN + Cc1cccc(C#N)c1: exchange of groups with methane | 3.6 | 0.7
N#Cc1cccc(CCN)c1 + water, O -> NCCc1cccc(C(N)=O)c1: addition of water to the C≡N bond | -17.5 | -6.0
N#Cc1cccc(CCN)c1 + chlorine, ClCl -> N#Cc1cccc(C(Cl)CN)c1 + hydrogen chloride, Cl: chlorination of a saturated carbon | -29.4 | -28.7
N#Cc1cccc(CCN)c1 + chlorine, ClCl -> N#Cc1cccc(CC(N)Cl)c1 + hydrogen chloride, Cl: chlorination of a saturated carbon | -35.7 | -34.6
N#Cc1cccc(CC[N+](=O)[O-])c1 + methane, C -> CCc1cccc(C#N)c1 + nitromethane, C[N+](=O)[O-]: exchange of groups with methane | 4.1 | 0.8
N#Cc1cccc(CC[N+](=O)[O-])c1 + nitric acid, O[N+](=O)[O-] -> N#Cc1ccc([N+](=O)[O-])c(CC[N+](=O)[O-])c1 + water, O: nitration of the aromatic ring with nitric acid | -25.2 | -23.5
N#Cc1cccc(CC[N+](=O)[O-])c1 + chlorine, ClCl -> N#Cc1ccc(Cl)c(CC[N+](=O)[O-])c1 + hydrogen chloride, Cl: chlorination of the aromatic ring | -29.0 | -28.4
N#Cc1cccc(CC[N+](=O)[O-])c1 + chlorine, ClCl -> N#Cc1cc(Cl)cc(CC[N+](=O)[O-])c1 + hydrogen chloride, Cl: chlorination of the aromatic ring | -27.8 | -27.3
NC(=O)CCc1cccc(-c2ccccc2)c1 + nitric acid, O[N+](=O)[O-] -> NC(=O)CCc1cc(-c2ccccc2)ccc1[N+](=O)[O-] + water, O: nitration of the aromatic ring with nitric acid | -29.2 | -27.6
NC(=O)CCc1cccc(-c2ccccc2)c1 + chlorine, ClCl -> NC(=O)CCc1ccc(Cl)c(-c2ccccc2)c1 + hydrogen chloride, Cl: chlorination of the aromatic ring | -27.6 | -27.1
NC(=O)CCc1cccc(-c2ccccc2)c1 + chlorine, ClCl -> NC(=O)CC(Cl)c1cccc(-c2ccccc2)c1 + hydrogen chloride, Cl: chlorination of a saturated carbon | -29.0 | -28.5
NC(=O)CCc1cccc(-c2ccccc2)c1 + methane, C -> acetamide, CC(N)=O + CCc1cccc(-c2ccccc2)c1: exchange of groups with methane | 4.2 | 0.1